## Bond strengths, computed (gas phase, 298.15 K, machine-learned potential, ±1.9 kJ/mol)

### COC(=S)CC(F)F

| bond | radicals formed | bond dissociation enthalpy (kJ/mol) |
| --- | --- | --- |
| C-O | [CH3] (methyl radical) + [O]C(=S)CC(F)F | 268.6 |
| C-C | [CH2]C(=S)OC + F[CH]F | 350.6 |
| C-C | CO[C]=S + [CH2]C(F)F | 379.1 |
| C-H | COC(=S)[CH]C(F)F + [H] (hydrogen atom) | 385.7 |
| C-O | C[O] (methoxy radical) + FC(F)C[C]=S | 401.1 |
| C-H | [CH2]OC(=S)CC(F)F + [H] (hydrogen atom) | 417.4 |
| C-H | COC(=S)C[C](F)F + [H] (hydrogen atom) | 429.2 |
| C-F | COC(=S)C[CH]F + [F] (fluorine atom) | 506.6 |

### COC(=S)CC(N)=O

| bond | radicals formed | bond dissociation enthalpy (kJ/mol) |
| --- | --- | --- |
| C-O | [CH3] (methyl radical) + NC(=O)CC([O])=S | 261.4 |
| C-C | [CH2]C(=S)OC + N[C]=O | 318.7 |
| C-C | CO[C]=S + [CH2]C(N)=O | 359.7 |
| C-H | COC(=S)[CH]C(N)=O + [H] (hydrogen atom) | 369.3 |
| C-O | C[O] (methoxy radical) + NC(=O)C[C]=S | 399.8 |
| C-N | COC(=S)C[C]=O + [NH2] (amino radical) | 416.7 |
| C-H | [CH2]OC(=S)CC(N)=O + [H] (hydrogen atom) | 416.9 |
| N-H | COC(=S)CC([NH])=O + [H] (hydrogen atom) | 475.8 |

### COC(=S)CC1CCC1

| bond | radicals formed | bond dissociation enthalpy (kJ/mol) |
| --- | --- | --- |
| C-O | [CH3] (methyl radical) + [O]C(=S)CC1CCC1 | 263.5 |
| C-C | [CH2]C(=S)OC + [CH]1CCC1 | 336.4 |
| C-H | COC(=S)[CH]C1CCC1 + [H] (hydrogen atom) | 365.6 |
| C-C | CO[C]=S + [CH2]C1CCC1 | 373.9 |
| C-O | C[O] (methoxy radical) + S=[C]CC1CCC1 | 401.0 |
| C-H | COC(=S)C[C]1CCC1 + [H] (hydrogen atom) | 409.6 |
| C-H | [CH2]OC(=S)CC1CCC1 + [H] (hydrogen atom) | 415.4 |
| C-H | COC(=S)CC1C[CH]C1 + [H] (hydrogen atom) | 418.9 |
| C-H | COC(=S)CC1[CH]CC1 + [H] (hydrogen atom) | 419.9 |

### COC(=S)CCCO

| bond | radicals formed | bond dissociation enthalpy (kJ/mol) |
| --- | --- | --- |
| C-O | [CH3] (methyl radical) + [O]C(=S)CCCO | 262.1 |
| C-C | [CH2]C(=S)OC + [CH2]CO | 335.4 |
| C-C | [CH2]CC(=S)OC + [CH2]O | 368.7 |
| C-H | COC(=S)[CH]CCO + [H] (hydrogen atom) | 370.5 |
| C-C | CO[C]=S + [CH2]CCO | 380.5 |
| C-H | COC(=S)CC[CH]O + [H] (hydrogen atom) | 396.4 |
| C-O | [CH2]CCC(=S)OC + [OH] (hydroxyl radical) | 398.0 |
| C-O | C[O] (methoxy radical) + OCCC[C]=S | 403.9 |
| C-H | [CH2]OC(=S)CCCO + [H] (hydrogen atom) | 413.4 |
| C-H | COC(=S)C[CH]CO + [H] (hydrogen atom) | 421.0 |
| O-H | COC(=S)CCC[O] + [H] (hydrogen atom) | 444.3 |

### COC(=S)CCN

| bond | radicals formed | bond dissociation enthalpy (kJ/mol) |
| --- | --- | --- |
| C-O | [CH3] (methyl radical) + NCCC([O])=S | 265.2 |
| C-C | [CH2]C(=S)OC + [CH2]N | 303.9 |
| C-N | [CH2]CC(=S)OC + [NH2] (amino radical) | 364.1 |
| C-H | COC(=S)[CH]CN + [H] (hydrogen atom) | 371.1 |
| C-C | CO[C]=S + [CH2]CN | 380.1 |
| C-H | COC(=S)C[CH]N + [H] (hydrogen atom) | 381.2 |
| C-O | C[O] (methoxy radical) + NCC[C]=S | 401.8 |
| C-H | [CH2]OC(=S)CCN + [H] (hydrogen atom) | 419.5 |
| N-H | COC(=S)CC[NH] + [H] (hydrogen atom) | 421.9 |

### COC(=S)CCl

| bond | radicals formed | bond dissociation enthalpy (kJ/mol) |
| --- | --- | --- |
| C-O | [CH3] (methyl radical) + [O]C(=S)CCl | 258.7 |
| C-Cl | [CH2]C(=S)OC + [Cl] (chlorine atom) | 294.2 |
| C-C | CO[C]=S + [CH2]Cl | 355.0 |
| C-H | COC(=S)[CH]Cl + [H] (hydrogen atom) | 356.2 |
| C-O | C[O] (methoxy radical) + S=[C]CCl | 400.1 |
| C-H | [CH2]OC(=S)CCl + [H] (hydrogen atom) | 416.1 |

### COC(=S)COC(C)=O

| bond | radicals formed | bond dissociation enthalpy (kJ/mol) |
| --- | --- | --- |
| C-O | [CH3] (methyl radical) + CC(=O)OCC([O])=S | 266.5 |
| C-O | [CH2]C(=S)OC + CC([O])=O | 319.6 |
| C-C | CO[C]=S + [CH2]OC(C)=O | 366.2 |
| C-H | COC(=S)[CH]OC(C)=O + [H] (hydrogen atom) | 374.4 |
| C-O | C[O] (methoxy radical) + CC(=O)OC[C]=S | 396.3 |
| C-C | COC(=S)CO[C]=O + [CH3] (methyl radical) | 402.2 |
| C-H | [CH2]C(=O)OCC(=S)OC + [H] (hydrogen atom) | 413.7 |
| C-H | [CH2]OC(=S)COC(C)=O + [H] (hydrogen atom) | 417.5 |
| C-O | COC(=S)C[O] + C[C]=O (acetyl radical) | 421.8 |

### COC(=S)COC(F)(F)F

| bond | radicals formed | bond dissociation enthalpy (kJ/mol) |
| --- | --- | --- |
| C-O | [CH3] (methyl radical) + [O]C(=S)COC(F)(F)F | 265.0 |
| C-O | [CH2]C(=S)OC + [O]C(F)(F)F | 351.6 |
| C-H | COC(=S)[CH]OC(F)(F)F + [H] (hydrogen atom) | 358.2 |
| C-C | CO[C]=S + [CH2]OC(F)(F)F | 362.1 |
| C-O | C[O] (methoxy radical) + FC(F)(F)OC[C]=S | 394.9 |
| C-H | [CH2]OC(=S)COC(F)(F)F + [H] (hydrogen atom) | 418.1 |
| C-O | COC(=S)C[O] + F[C](F)F | 433.1 |
| C-F | COC(=S)CO[C](F)F + [F] (fluorine atom) | 534.1 |